# Conformers, calculated (gas phase, atoms numbered as in the SMILES, hydrogens last, machine-learned potential, ±0.1 kcal/mol)

## N[C@@H]1C=C[C@@H](S)C=C1

{"conformer": "1", "shape": "H9-N1-C2-C3 -61°; C4-C5-S6-H15 64°", "delta_e_kcal_per_mol": 0.00}
{"conformer": "2", "shape": "H9-N1-C2-C3 -173°; C4-C5-S6-H15 -165°", "delta_e_kcal_per_mol": 1.50}
{"conformer": "3", "shape": "H9-N1-C2-C3 -60°; C4-C5-S6-H15 63°", "delta_e_kcal_per_mol": 2.23}
{"conformer": "4", "shape": "H9-N1-C2-C3 -175°; C4-C5-S6-H15 -73°", "delta_e_kcal_per_mol": 3.69}

## N[C@@H]1C=C[C@H](c2ccc(F)cc2)C=C1

{"conformer": "1", "shape": "H15-N1-C2-C3 -60°; C4-C5-C6-C7 -66°", "delta_e_kcal_per_mol": 0.00}
{"conformer": "2", "shape": "H15-N1-C2-C3 -177°; C4-C5-C6-C7 -62°", "delta_e_kcal_per_mol": 1.33}

## N[C@@H]1C=C[C@@H](c2ccc(F)cc2)C=C1

{"conformer": "1", "shape": "H15-N1-C2-C3 70°; C4-C5-C6-C7 -119°", "delta_e_kcal_per_mol": 0.00}
{"conformer": "2", "shape": "H15-N1-C2-C3 -59°; C4-C5-C6-C7 63°", "delta_e_kcal_per_mol": 2.27}

## NC[C@@H]1C=C[C@H](C(F)(F)F)C=C1

{"conformer": "1", "shape": "H13-N1-C2-C3 58°; N1-C2-C3-C4 63°; C5-C6-C7-F8 -63°", "delta_e_kcal_per_mol": 0.00}
{"conformer": "2", "shape": "H13-N1-C2-C3 165°; N1-C2-C3-C4 -177°; C5-C6-C7-F8 176°", "delta_e_kcal_per_mol": 1.28}
{"conformer": "3", "shape": "H13-N1-C2-C3 -168°; N1-C2-C3-C4 -171°; C5-C6-C7-F8 57°", "delta_e_kcal_per_mol": 1.46}
{"conformer": "4", "shape": "H13-N1-C2-C3 54°; N1-C2-C3-C4 55°; C5-C6-C7-F8 176°", "delta_e_kcal_per_mol": 1.72}

## NC[C@@H]1C=C[C@@H](C(F)(F)F)C=C1

{"conformer": "1", "shape": "H13-N1-C2-C3 -58°; N1-C2-C3-C4 62°; C5-C6-C7-F8 -58°", "delta_e_kcal_per_mol": 0.00}
{"conformer": "2", "shape": "H13-N1-C2-C3 179°; N1-C2-C3-C4 60°; C5-C6-C7-F8 63°", "delta_e_kcal_per_mol": 1.09}
{"conformer": "3", "shape": "H13-N1-C2-C3 77°; N1-C2-C3-C4 -61°; C5-C6-C7-F8 -58°", "delta_e_kcal_per_mol": 1.10}
{"conformer": "4", "shape": "H13-N1-C2-C3 -64°; N1-C2-C3-C4 -173°; C5-C6-C7-F8 63°", "delta_e_kcal_per_mol": 1.24}

## NC[C@@H]1C=C[C@H](C(N)=O)C=C1

{"conformer": "1", "shape": "H12-N1-C2-C3 -72°; N1-C2-C3-C4 58°; C5-C6-C7-N8 -83°; C6-C7-N8-H20 11°; hydrogen bond N8-H···N1 2.16 Å", "delta_e_kcal_per_mol": 0.00}
{"conformer": "2", "shape": "H12-N1-C2-C3 52°; N1-C2-C3-C4 61°; C5-C6-C7-N8 -26°; C6-C7-N8-H20 0°", "delta_e_kcal_per_mol": 3.13}
{"conformer": "3", "shape": "H12-N1-C2-C3 65°; N1-C2-C3-C4 65°; C5-C6-C7-N8 149°; C6-C7-N8-H20 178°", "delta_e_kcal_per_mol": 3.57}
{"conformer": "4", "shape": "H12-N1-C2-C3 172°; N1-C2-C3-C4 -62°; C5-C6-C7-N8 -27°; C6-C7-N8-H20 -1°", "delta_e_kcal_per_mol": 3.84}
{"conformer": "5", "shape": "H12-N1-C2-C3 -166°; N1-C2-C3-C4 -60°; C5-C6-C7-N8 -27°; C6-C7-N8-H20 -173°", "delta_e_kcal_per_mol": 4.04}